## Isomers (computed, gas phase, 298.15 K)

### C17H13N5 (±0.9 kcal/mol)

isomer	enthalpy above the lowest of these (kcal/mol)
C(#C[C@@H]1Cc2ccccc2CN1)c1nnnc2ncccc12	61.4
CN(c1ccc2ccccc2c1)c1ccnc2ncnnc12	5.8
c1ccc(CNc2nnnc3c2ccc2ccccc23)nc1	0.0

### C12H22BNO6S (±0.3 kcal/mol)

isomer	enthalpy above the lowest of these (kcal/mol)
CC(C)(CB(O)O)[C@@]1(C)CO[C@@H]2SCC[C@@]2([N+](=O)[O-])[C@H]1O	12.2
CC(C)(CB(O)O)[C@@]1(C)CO[C@@H]2SCC[C@@]2([N+](=O)[O-])[C@@H]1O	9.0
CC(C)(CB(O)O)[C@@]1(C)CO[C@@H]2SCC[C@]2([N+](=O)[O-])[C@H]1O	5.9
CC(C)(CB(O)O)[C@@]1(C)CO[C@H]2SCC[C@@]2([N+](=O)[O-])[C@@H]1O	0.0

### C10H19ClNO3PS (±0.3 kcal/mol)

isomer	enthalpy above the lowest of these (kcal/mol)
CP(C)[C@@H]1CC[C@@H](C(N)=O)[C@@H](Cl)[C@@H]1S(C)(=O)=O	1.9
CP(C)[C@@H]1CC[C@@H](C(N)=O)[C@H](Cl)[C@@H]1S(C)(=O)=O	1.5
CP(C)[C@@H]1CC[C@H](C(N)=O)[C@@H](Cl)[C@H]1S(C)(=O)=O	0.0

### C8H7N (±0.4 kcal/mol)

isomer	enthalpy above the lowest of these (kcal/mol)
CC#CC#CCCC#N	79.3
C1=N[C@@H]1c1ccccc1	48.6
C#Cc1ncccc1C	43.5
N#C[C@@H]1[C@H]2C=CC=C[C@@H]12	42.8
N#CC1C=CC=CC=C1	39.4
c1ccc2[nH]ccc2c1	0.0

### C9H15NO (±0.5 kcal/mol)

isomer	enthalpy above the lowest of these (kcal/mol)
C1CC[C@@H]2N[C@@H]3OC[C@@H]3[C@H]2C1	18.8
COCc1c(C)c(C)cn1C	14.0
CCO[C@@H]1CCC[C@@H](C#N)C1	2.3
CC(=O)N[C@@H]1CCC[C@@H]2C[C@@H]21	0.0

### C4H4BFO3 (±0.4 kcal/mol)

isomer	enthalpy above the lowest of these (kcal/mol)
OB(O)c1cc(F)co1	4.3
OB(O)c1cocc1F	4.0
OB(O)c1ccc(F)o1	0.0